Reaction thermochemistry, computed (isolated molecules, 298.15 K, ±0.8 kcal/mol):

reaction: heat of reaction (kcal/mol)
C=Cc1cccc(C=CCCC)c1 + 1,3-butadiene (C=CC=C) -> C=Cc1cccc(C2CC=CCC2CCC)c1: -36.9
C=Cc1cccc(C=CCCC)c1 + hydrogen ([H][H]) -> CCCC=Cc1cccc(CC)c1: -28.2
C=Cc1cccc(C=CCCC)c1 + hydrogen bromide (Br) -> C=Cc1cccc(CC(Br)CCC)c1: -15.9
C=Cc1cccc(C=CCCC)c1 + hydrogen bromide (Br) -> CCCC=Cc1cccc(C(C)Br)c1: -16.5
C=Cc1cccc(C=CCCN)c1 + 1,3-butadiene (C=CC=C) -> NCCC=Cc1cccc(C2CC=CCC2)c1: -37.5
C=Cc1cccc(C=CCCN)c1 + bromine (BrBr) -> C=Cc1cccc(C(Br)C(Br)CCN)c1: -25.5
C=Cc1cccc(C=CCCN)c1 + hydrogen bromide (Br) -> NCCC=Cc1cccc(CCBr)c1: -14.7
C=Cc1cccc(C=CCCN)c1 + water (O) -> CC(O)c1cccc(C=CCCN)c1: -9.9
C=Cc1cccc(C=CCCO)c1 + nitric acid (O[N+](=O)[O-]) -> C=Cc1cccc(C=CCCO)c1[N+](=O)[O-] + water (O): -25.6
C=Cc1cccc(C=CCCO)c1 + chlorine (ClCl) -> C=Cc1cc(C=CCCO)ccc1Cl + hydrogen chloride (Cl): -28.7
C=Cc1cccc(C=CCCO)c1 + hydrogen chloride (Cl) -> C=Cc1cccc(C(Cl)CCCO)c1: -11.5
C=Cc1cccc(C=CCCO)c1 + 1,3-butadiene (C=CC=C) -> C=Cc1cccc(C2CC=CCC2CCO)c1: -36.1
C=Cc1cccc(C=CCCl)c1 + chlorine (ClCl) -> C=Cc1ccc(Cl)c(C=CCCl)c1 + hydrogen chloride (Cl): -28.9
C=Cc1cccc(C=CCCl)c1 + hydrogen ([H][H]) -> C=Cc1cccc(CCCCl)c1: -28.3
C=Cc1cccc(C=CCCl)c1 + chlorine (ClCl) -> C=Cc1cccc(C=CC(Cl)Cl)c1 + hydrogen chloride (Cl): -26.8
C=Cc1cccc(C=CCCl)c1 + hydrogen ([H][H]) -> CCc1cccc(C=CCCl)c1: -28.3
C=Cc1cccc(C=CCF)c1 + hydrogen ([H][H]) -> CCc1cccc(C=CCF)c1: -28.4
C=Cc1cccc(C=CCF)c1 + 1,3-butadiene (C=CC=C) -> C=Cc1cccc(C2CC=CCC2CF)c1: -38.8
C=Cc1cccc(C=CCF)c1 + methane (C) -> ethylene (C=C) + Cc1cccc(C=CCF)c1: 6.8
C=Cc1cccc(C=CCF)c1 + chlorine (ClCl) -> C=Cc1cc(Cl)cc(C=CCF)c1 + hydrogen chloride (Cl): -29.4
C=Cc1cccc(C=CCN(C)C)c1 + methane (C) -> C=CCN(C)C + C=Cc1cccc(C)c1: 7.3
C=Cc1cccc(C=CCN(C)C)c1 + bromine (BrBr) -> C=Cc1cccc(C(Br)C(Br)CN(C)C)c1: -25.3
C=Cc1cccc(C=CCN(C)C)c1 + hydrogen ([H][H]) -> CCc1cccc(C=CCN(C)C)c1: -28.2
C=Cc1cccc(C=CCN(C)C)c1 + methane (C) -> C=Cc1cccc(C=C)c1 + CCN(C)C: 5.8
C=Cc1cccc(C=CCNC(C)=O)c1 + chlorine (ClCl) -> C=Cc1cccc(C=CC(Cl)NC(C)=O)c1 + hydrogen chloride (Cl): -30.4
C=Cc1cccc(C=CCNC(C)=O)c1 + 1,3-butadiene (C=CC=C) -> C=Cc1cccc(C2CC=CCC2CNC(C)=O)c1: -39.8
C=Cc1cccc(C=CCNC(C)=O)c1 + water (O) -> C=Cc1cccc(CC(O)CNC(C)=O)c1: -13.0
C=Cc1cccc(C=CCNC(C)=O)c1 + hydrogen chloride (Cl) -> C=Cc1cccc(C(Cl)CCNC(C)=O)c1: -13.8
C=Cc1cccc(C=CCS(C)(=O)=O)c1 + methane (C) -> C=CCS(C)(=O)=O + C=Cc1cccc(C)c1: 7.6
C=Cc1cccc(C=CCS(C)(=O)=O)c1 + water (O) -> C=Cc1cccc(C(O)CCS(C)(=O)=O)c1: -8.4
C=Cc1cccc(C=CCS(C)(=O)=O)c1 + chlorine (ClCl) -> C=Cc1cccc(C=CC(Cl)S(C)(=O)=O)c1 + hydrogen chloride (Cl): -24.9
C=Cc1cccc(C=CCS(C)(=O)=O)c1 + chlorine (ClCl) -> C=Cc1cccc(C=CCS(=O)(=O)CCl)c1 + hydrogen chloride (Cl): -23.6